Conformers, computed (isolated molecules, atoms numbered as in the SMILES, hydrogens last, machine-learned potential, ±0.1 kcal/mol)

O[C@H](Cl)[C@H](O)CC1CC1:

| conformer | shape | energy above the lowest (kcal/mol) |
| --- | --- | --- |
| 1 | H10-O1-C2-Cl3 79°; O1-C2-C4-O5 54°; C2-C4-O5-H13 66°; C2-C4-C6-C7 -63°; C4-C6-C7-C8 159°; hydrogen bond O1-H···O5 2.24 Å | 0.00 |
| 2 | H10-O1-C2-Cl3 80°; O1-C2-C4-O5 53°; C2-C4-O5-H13 68°; C2-C4-C6-C7 -176°; C4-C6-C7-C8 153°; hydrogen bond O1-H···O5 2.22 Å | 0.36 |
| 3 | H10-O1-C2-Cl3 80°; O1-C2-C4-O5 54°; C2-C4-O5-H13 66°; C2-C4-C6-C7 -63°; C4-C6-C7-C8 -147°; hydrogen bond O1-H···O5 2.24 Å | 0.53 |
| 4 | H10-O1-C2-Cl3 -68°; O1-C2-C4-O5 -57°; C2-C4-O5-H13 52°; C2-C4-C6-C7 59°; C4-C6-C7-C8 -163° | 1.98 |
| 5 | H10-O1-C2-Cl3 85°; O1-C2-C4-O5 49°; C2-C4-O5-H13 69°; C2-C4-C6-C7 59°; C4-C6-C7-C8 79°; hydrogen bond O1-H···O5 2.17 Å | 2.15 |

Cc1nnn(CS[C@]2(OCCl)CCCO2)n1:

| conformer | shape | energy above the lowest (kcal/mol) |
| --- | --- | --- |
| 1 | N4-N5-C6-S7 -105°; N5-C6-S7-C8 85°; C6-S7-C8-O9 52°; S7-C8-O9-C10 77°; C8-O9-C10-Cl11 94° | 0.00 |
| 2 | N4-N5-C6-S7 -109°; N5-C6-S7-C8 78°; C6-S7-C8-O9 -66°; S7-C8-O9-C10 151°; C8-O9-C10-Cl11 76° | 0.99 |
| 3 | N4-N5-C6-S7 -67°; N5-C6-S7-C8 -61°; C6-S7-C8-O9 -51°; S7-C8-O9-C10 151°; C8-O9-C10-Cl11 75° | 1.97 |
| 4 | N4-N5-C6-S7 84°; N5-C6-S7-C8 81°; C6-S7-C8-O9 -79°; S7-C8-O9-C10 143°; C8-O9-C10-Cl11 75° | 2.24 |
| 5 | N4-N5-C6-S7 113°; N5-C6-S7-C8 -54°; C6-S7-C8-O9 66°; S7-C8-O9-C10 61°; C8-O9-C10-Cl11 171° | 3.01 |

C=C(CC)CO/C=C/C#CC:

| conformer | shape | energy above the lowest (kcal/mol) |
| --- | --- | --- |
| 1 | C1-C2-C3-C4 1°; C1-C2-C5-O6 -122°; C2-C5-O6-C7 -178°; C5-O6-C7-C8 0° | 0.00 |
| 2 | C1-C2-C3-C4 -121°; C1-C2-C5-O6 -131°; C2-C5-O6-C7 -179°; C5-O6-C7-C8 0° | 0.02 |
| 3 | C1-C2-C3-C4 120°; C1-C2-C5-O6 143°; C2-C5-O6-C7 -73°; C5-O6-C7-C8 1° | 0.23 |
| 4 | C1-C2-C3-C4 -1°; C1-C2-C5-O6 -141°; C2-C5-O6-C7 73°; C5-O6-C7-C8 0° | 0.28 |